Enthalpies of isomers of C5H11NO3S (computed, isolated molecules, 298.15 K, ±1.9 kJ/mol)

isomer: ΔH relative to the lowest isomer listed (kJ/mol)
C[S@](=O)C[C@@H](CN)C(=O)O: 0
COCC/C(=N\O)[S@](C)=O: 281
C[S@](=O)CC(=O)OCCN: 50
COC/C=N/CS(C)(=O)=O: 143
CN(/C=C\O)CS(C)(=O)=O: 124